## Reaction thermochemistry, calculated (gas phase, 298.15 K, machine-learned potential, ±3 kJ/mol)

reaction: type; ΔH (kJ/mol); ΔG (kJ/mol)
CCc1nc(C=O)ccc1Cl + hydrogen chloride, Cl = CCc1cccc(C=O)n1 + chlorine, ClCl: reverse of the chlorination of the aromatic ring; 120; 117
CCc1cccc(C=NO)n1 + water, O = CCc1cccc(C=O)n1 + hydroxylamine, NO: reverse of the oxime formation; 55; 50
CCc1cccc(C=NC)n1 + water, O = CCc1cccc(C=O)n1 + methylamine, CN: reverse of the imine formation with methylamine; 25; 20
CCc1cccc(C(O)OC)n1 = CCc1cccc(C=O)n1 + methanol, CO: reverse of the addition of methanol to the carbonyl group; 46; -8